# Computed reaction enthalpies from bond strengths (isolated molecules, 298.15 K, bond dissociation enthalpies in kJ/mol, ±3 kJ/mol)

N#Cc1ccc(N2CC2)cc1 + chlorine (ClCl) -> N#Cc1ccc(Cl)cc1 + ClN1CC1: ΔH 7.0 kJ/mol
  broken: C-N in N#Cc1ccc(N2CC2)cc1 402.3, Cl-Cl in chlorine (ClCl) 242.0
  formed: C-Cl in N#Cc1ccc(Cl)cc1 404.0, N-Cl in ClN1CC1 233.3

COc1cc(N(C)C)oc1Cc1ccccc1 + methane (C) -> dimethyl ether (COC) + CN(C)c1ccc(Cc2ccccc2)o1: ΔH 22.0 kJ/mol
  broken: O-C in COc1cc(N(C)C)oc1Cc1ccccc1 432.8, C-H in methane (C) 438.0
  formed: O-C in dimethyl ether (COC) 349.5, C-H in CN(C)c1ccc(Cc2ccccc2)o1 499.3